**Effects of one substituent (computed, isolated molecules, 298.15 K, ±0.6 kcal/mol)**

**Addition of hydrogen cyanide to the carbonyl group with C#N**

| substituent | molecule | product | reaction enthalpy (kcal/mol) |
| --- | --- | --- | --- |
| methoxycarbonyl | COC(=O)C(=O)CC(=O)O | COC(=O)C(O)(C#N)CC(=O)O | -15.8 |
| cyclobutyl | O=C(O)CC(=O)C1CCC1 | N#CC(O)(CC(=O)O)C1CCC1 | -14.1 |
| benzyl | O=C(O)CC(=O)Cc1ccccc1 | N#CC(O)(CC(=O)O)Cc1ccccc1 | -13.7 |
| methoxymethyl | COCC(=O)CC(=O)O | COCC(O)(C#N)CC(=O)O | -13.7 |
| tert-butyl | CC(C)(C)C(=O)CC(=O)O | CC(C)(C)C(O)(C#N)CC(=O)O | -13.4 |
| 4-nitrophenyl | O=C(O)CC(=O)c1ccc([N+](=O)[O-])cc1 | N#CC(O)(CC(=O)O)c1ccc([N+](=O)[O-])cc1 | -11.5 |
| vinyl | C=CC(=O)CC(=O)O | C=CC(O)(C#N)CC(=O)O | -10.9 |
| 4-methylphenyl | Cc1ccc(C(=O)CC(=O)O)cc1 | Cc1ccc(C(O)(C#N)CC(=O)O)cc1 | -9.7 |

**Bond dissociation enthalpy**

| substituent | molecule | product | bond dissociation enthalpy (kcal/mol) |
| --- | --- | --- | --- |
| methoxycarbonyl | COC(=O)CNC(=O)COP(=O)(OC)OC | COC(=O)CN[C]=O + [CH2]OP(=O)(OC)OC | 88.5 |
| amino | COP(=O)(OC)OCC(=O)NCN | [CH2]OP(=O)(OC)OC + NCN[C]=O | 89.0 |
| chloro | COP(=O)(OC)OCC(=O)NCCl | [CH2]OP(=O)(OC)OC + O=[C]NCCl | 89.0 |
| methyl | CCNC(=O)COP(=O)(OC)OC | CCN[C]=O + [CH2]OP(=O)(OC)OC | 89.2 |
| H | CNC(=O)COP(=O)(OC)OC | CN[C]=O + [CH2]OP(=O)(OC)OC | 89.3 |
| trifluoromethyl | COP(=O)(OC)OCC(=O)NCC(F)(F)F | [CH2]OP(=O)(OC)OC + O=[C]NCC(F)(F)F | 91.2 |
| bromo | COP(=O)(OC)OCC(=O)NCBr | [CH2]OP(=O)(OC)OC + O=[C]NCBr | 91.7 |
| nitro | COP(=O)(OC)OCC(=O)NC[N+](=O)[O-] | [CH2]OP(=O)(OC)OC + O=[C]NC[N+](=O)[O-] | 92.4 |

**Hydrolysis of the C(=O)-N bond with O**

| substituent | molecule | product | reaction enthalpy (kcal/mol) |
| --- | --- | --- | --- |
| ethyl | CCC(N)C(=O)NCSC | CCC(N)C(=O)O + CSCN | 7.6 |
| isopropyl | CSCNC(=O)C(N)C(C)C | CC(C)C(N)C(=O)O + CSCN | 8.0 |
| amino | CSCNC(=O)C(N)N | CSCN + NC(N)C(=O)O | 8.4 |
| vinyl | C=CC(N)C(=O)NCSC | C=CC(N)C(=O)O + CSCN | 8.5 |
| bromo | CSCNC(=O)C(N)Br | CSCN + NC(Br)C(=O)O | 8.9 |
| fluoromethyl | CSCNC(=O)C(N)CF | CSCN + NC(CF)C(=O)O | 9.0 |
| nitro | CSCNC(=O)C(N)[N+](=O)[O-] | CSCN + NC(C(=O)O)[N+](=O)[O-] | 9.0 |
| acetoxy | CSCNC(=O)C(N)OC(C)=O | CC(=O)OC(N)C(=O)O + CSCN | 9.5 |